Geometry, computed (isolated molecules, Å, at the energy minimum)

20
C6H7F2NO4
H -1.721 -0.559 2.849
O 3.977 0.476 -0.553
C -3.666 -0.360 2.018
H 1.416 1.411 -0.258
C 3.555 0.225 -1.649
F -4.301 0.425 1.110
C 1.221 0.551 -0.889
O 4.340 -0.114 -2.686
O -1.918 -1.495 0.107
O -0.466 0.224 0.460
C 2.104 0.260 -2.054
H 1.995 1.033 -2.817
F -4.179 -0.056 3.238
H -2.044 1.020 2.129
C -1.550 -0.554 0.741
C -2.193 -0.051 2.009
H 1.828 -0.687 -2.514
H 5.248 -0.111 -2.357
H -3.897 -1.397 1.789
N 0.249 -0.240 -0.674

Structure: O=C(O)C/C=N/OC(=O)CC(F)F